Geometry, computed (isolated molecules, Å, at the energy minimum)

**C#C[C@H]1CCC(=O)[C@@H]([N+](=O)[O-])C1, C8H9NO3**

Rotational constants (GHz): 1.628, 0.647, 0.513

21
C#C[C@H]1CCC(=O)[C@@H]([N+](=O)[O-])C1
O -1.78 1.84 2.77
H 2.76 0.39 0.79
H 1.51 0.24 -1.36
C -0.43 -1.53 -1.97
H -0.97 -2.29 -4.03
C 1.76 -0.02 0.78
H -0.83 -0.15 1.90
C -0.72 -1.93 -3.07
C -1.02 0.13 -0.25
H -0.20 -1.83 0.08
N -1.52 1.77 1.58
C 1.38 -0.55 -0.61
C -0.67 0.62 1.15
C 0.80 1.06 1.22
C -0.08 -1.02 -0.64
O -1.89 2.55 0.72
H -0.92 0.95 -0.96
H 1.70 -0.83 1.50
O 1.13 2.17 1.56
H -2.06 -0.20 -0.27
H 2.04 -1.37 -0.89

**C#C[C@H]1CCC(=O)[C@@H](c2ccccc2)C1, C14H14O**

Rotational constants (GHz): 1.118, 0.360, 0.311

29
C#C[C@H]1CCC(=O)[C@@H](c2ccccc2)C1
C -1.03 -0.47 -0.09
C 1.36 0.01 -0.71
H -2.68 0.87 -0.39
H 4.63 -1.57 -2.08
C -3.40 -0.90 0.45
C -1.11 1.93 1.61
O 1.21 1.42 1.76
H 1.27 1.04 -2.59
C 3.26 -1.45 -0.43
C 3.00 -0.23 -2.48
C 0.07 0.60 -0.21
C 0.19 1.34 1.12
C 3.72 -1.13 -1.70
H 1.76 -1.14 1.07
H -1.92 0.12 2.46
H -4.97 -2.52 0.63
H -3.14 1.30 2.01
C -2.20 0.86 1.70
C 1.83 0.34 -1.98
C -2.36 0.13 0.36
H 3.83 -2.15 0.19
H -1.15 -0.97 -1.05
H -0.73 -1.23 0.64
H -1.43 2.70 0.90
H -0.28 1.34 -0.93
H 3.34 0.03 -3.47
C 2.10 -0.89 0.07
H -0.94 2.41 2.57
C -4.23 -1.76 0.55

**C=C[C@H]1C[C@@H](Br)CCC1=O, C8H11BrO**

Rotational constants (GHz): 1.694, 0.483, 0.396

21
C=C[C@H]1C[C@@H](Br)CCC1=O
H -0.26 -1.71 -1.48
H -0.31 0.85 -1.21
H -2.32 -0.57 -0.39
C -0.92 -1.91 0.56
C 1.02 -0.52 -0.22
C 1.25 2.91 -0.84
O -1.16 1.34 1.71
H 0.86 2.85 -1.85
H 1.86 3.77 -0.60
H -2.56 -0.72 1.36
C -0.97 0.58 0.79
C 0.98 1.97 0.07
H -1.52 -2.80 0.35
C -1.81 -0.66 0.57
H 1.80 -0.43 -0.98
C 0.16 0.76 -0.22
H 1.52 -0.63 0.74
Br 1.30 -3.34 -0.50
C 0.17 -1.75 -0.48
H -0.46 -2.05 1.54
H 1.37 2.06 1.07

**C=C[C@H]1C[C@@H](C#N)CCC1=O, C9H11NO**

Rotational constants (GHz): 1.758, 0.759, 0.571

22
C=C[C@H]1C[C@@H](C#N)CCC1=O
C -2.02 -0.67 0.92
H 1.89 0.70 0.67
C 1.45 0.53 -1.42
H 0.44 2.30 -0.72
H 0.60 -1.29 1.41
N 3.74 -1.70 -0.10
H 2.33 1.07 -1.74
C -0.80 0.07 0.49
H -0.58 0.87 1.20
C -2.61 -0.49 2.11
H 0.23 -1.68 -0.26
H -2.23 0.24 2.82
C 1.67 -0.10 -0.04
O -2.00 0.63 -1.52
H -3.48 -1.06 2.39
H 0.01 1.86 -2.38
C 2.83 -0.99 -0.07
C 0.43 -0.85 0.43
H 1.28 -0.27 -2.15
C 0.23 1.46 -1.39
C -0.98 0.73 -0.88
H -2.43 -1.39 0.22

**C=C[C@H]1C[C@H](C(=O)O)CCC1=O, C9H12O3**

Rotational constants (GHz): 1.302, 0.774, 0.571

24
C=C[C@H]1C[C@H](C(=O)O)CCC1=O
O 2.45 -1.43 -0.64
H 0.18 -1.09 -1.62
O 2.74 0.03 1.03
C -2.33 -2.45 0.14
H -0.64 0.46 -1.80
C 1.25 0.61 -0.79
C 0.08 1.70 1.18
C -1.15 0.90 0.83
O -2.28 1.30 1.04
C 2.21 -0.26 -0.01
H 3.08 -1.91 -0.09
H -3.24 -2.96 -0.13
C -2.13 -1.18 -0.18
C -0.88 -0.43 0.15
H 0.65 1.15 1.92
C 0.95 1.91 -0.06
H -0.26 -1.03 0.83
H -2.89 -0.62 -0.71
H -0.24 2.65 1.60
H -1.59 -3.02 0.69
C -0.04 -0.15 -1.12
H 0.44 2.58 -0.76
H 1.76 0.83 -1.74
H 1.88 2.40 0.23

**C=C[C@H]1C[C@@H](C(=O)O)CCC1=O, C9H12O3**

Rotational constants (GHz): 1.573, 0.584, 0.468

24
C=C[C@H]1C[C@@H](C(=O)O)CCC1=O
H 0.00 0.40 2.30
H 3.31 2.55 1.65
H -2.78 0.14 -1.26
H 1.58 -0.38 2.38
C 1.13 0.56 0.48
H -0.80 1.41 0.07
H 0.23 1.32 -1.34
O 1.28 2.95 0.73
C -1.09 -1.32 0.41
O 2.99 1.68 1.41
H -0.31 -2.07 2.24
H -1.11 -1.13 -3.50
C -0.07 0.78 -0.44
C -1.92 -0.32 -1.73
H 0.02 -1.14 -1.39
C 0.06 -1.54 1.37
H 1.89 -0.03 -0.04
C -1.95 -0.65 -3.02
C 0.72 -0.21 1.74
C -0.73 -0.55 -0.85
C 1.77 1.86 0.86
O -2.22 -1.69 0.66
H 0.80 -2.18 0.87
H -2.82 -0.46 -3.62